Computed electron affinities of radicals (gas phase, 298.15 K, ±0.4 kcal/mol)

radical,anion,electron affinity (kcal/mol)
[C]#CC1CCCO1,[C-]#CC1CCCO1,71.6